**Bonds broken and formed (calculated, isolated molecules, 298.15 K, bond dissociation enthalpies in kJ/mol, ±2 kJ/mol)**

C=CCN1CCN=N1 + C -> C=CC + CN1CCN=N1: ΔH 15.7 kJ/mol
  broken: C-C in C=CCN1CCN=N1 390.8, C-H in C 438.0
  formed: C-C in C=CC 423.0, C-H in CN1CCN=N1 390.1

C#Cc1nnc(C=C)s1 + ClCl -> C=Cc1nnc(Cl)s1 + C#CCl: ΔH -31.2 kJ/mol
  broken: C-C in C#Cc1nnc(C=C)s1 578.4, Cl-Cl in ClCl 242.0
  formed: C-Cl in C=Cc1nnc(Cl)s1 393.0, C-Cl in C#CCl 458.6

CC(C)OO + N -> CC(CN)OO + [H][H]: ΔH 72.5 kJ/mol
  broken: C-H in CC(C)OO 429.7, N-H in N 448.6
  formed: C-N in CC(CN)OO 370.4, H-H in [H][H] 435.4